Enthalpies of isomers (computed, isolated molecules, 298.15 K):

C11H16N2O (±0.2 kcal/mol):

| isomer | ΔH relative to the lowest isomer listed (kcal/mol) |
| --- | --- |
| c1cc(O[C@]23CCC[C@@H]2NCC3)c[nH]1 | 9.0 |
| c1cc(O[C@]23CCC[C@H]2NCC3)c[nH]1 | 0.0 |

C9H7N3O2 (±0.6 kcal/mol):

| isomer | ΔH relative to the lowest isomer listed (kcal/mol) |
| --- | --- |
| Oc1ncccc1Oc1cnccn1 | 14.9 |
| N#Cc1ccc2c(c1)[C@H]([N+](=O)[O-])CN2 | 67.6 |
| C#CCC(=O)c1ccnc(/C=N/O)n1 | 87.6 |
| O=C(Nc1ccccn1)c1cnoc1 | 27.4 |
| O=C(Nc1ccccn1)c1cocn1 | 0.0 |

C13H13NS (±0.2 kcal/mol):

| isomer | ΔH relative to the lowest isomer listed (kcal/mol) |
| --- | --- |
| CS/C(=C/c1ccc(C#N)cc1)C1CC1 | 0.0 |
| CS/C(=C\c1ccc(C#N)cc1)C1CC1 | 1.3 |

C10H10N4O (±0.2 kcal/mol):

| isomer | ΔH relative to the lowest isomer listed (kcal/mol) |
| --- | --- |
| NCc1ccc(/C=N\c2nnco2)cc1 | 6.8 |
| NCc1ccc(/C=N/c2nnco2)cc1 | 0.0 |